Computed heats of reaction (isolated molecules, 298.15 K, machine-learned potential, ±0.8 kcal/mol)

reaction: reaction enthalpy (kcal/mol)
O=[N+]([O-])c1cc(Cl)cc(S(=O)(=O)NCS)c1 + Cl → O=[N+]([O-])c1cccc(S(=O)(=O)NCS)c1 + ClCl: 26.3
O=[N+]([O-])c1ccc([N+](=O)[O-])c(S(=O)(=O)NCS)c1 + O → O=[N+]([O-])c1cccc(S(=O)(=O)NCS)c1 + O[N+](=O)[O-]: 22.8
Nc1cccc(S(=O)(=O)NCS)c1 + 2 O → O=[N+]([O-])c1cccc(S(=O)(=O)NCS)c1 + 3 [H][H]: 111.9
O=[N+]([O-])c1ccc(Cl)c(S(=O)(=O)NCS)c1 + Cl → O=[N+]([O-])c1cccc(S(=O)(=O)NCS)c1 + ClCl: 25.1
O=[N+]([O-])c1ccc(S(=O)(=O)NCS)cc1[N+](=O)[O-] + O → O=[N+]([O-])c1cccc(S(=O)(=O)NCS)c1 + O[N+](=O)[O-]: 16.6
O=[N+]([O-])c1cccc(S(=O)(=O)NC(S)Cl)c1 + Cl → O=[N+]([O-])c1cccc(S(=O)(=O)NCS)c1 + ClCl: 27.9
CCC(F)(F)F + CCS → FC(F)(F)CCCS + C: -2.2
CCCC(F)(F)F + CS → FC(F)(F)CCCS + C: -3.2
FC(F)(F)CCC(S)Cl + Cl → FC(F)(F)CCCS + ClCl: 27.9
FC(F)(F)CC(Cl)CS + Cl → FC(F)(F)CCCS + ClCl: 28.6